**Calculated conformers (gas phase, atoms numbered as in the SMILES, hydrogens last, machine-learned potential, ±0.4 kJ/mol)**

O=C(N[C@@H]1CN[C@H]2CCN[C@H]2C1)OCc1nc(Cl)c(NO)s1:

| conformer | shape | relative energy (kJ/mol) |
| --- | --- | --- |
| 1 | O1-C2-N3-C4 175°; C2-N3-C4-C5 -77°; O1-C2-O13-C14 2°; C2-O13-C14-C15 170°; O13-C14-C15-N16 161°; N3 on C4 equatorial; C8 on C7 equatorial; N10 on C11 axial | 0.0 |
| 2 | O1-C2-N3-C4 -4°; C2-N3-C4-C5 -78°; O1-C2-O13-C14 -3°; C2-O13-C14-C15 -83°; O13-C14-C15-N16 166°; N3 on C4 equatorial; C8 on C7 equatorial; N10 on C11 axial | 2.3 |
| 3 | O1-C2-N3-C4 -4°; C2-N3-C4-C5 64°; O1-C2-O13-C14 -1°; C2-O13-C14-C15 165°; O13-C14-C15-N16 154°; N3 on C4 equatorial; C8 on C7 equatorial; N10 on C11 axial | 2.7 |
| 4 | O1-C2-N3-C4 -171°; C2-N3-C4-C5 -158°; O1-C2-O13-C14 -3°; C2-O13-C14-C15 167°; O13-C14-C15-N16 95°; N3 on C4 equatorial; C8 on C7 equatorial; N10 on C11 axial | 7.1 |
| 5 | O1-C2-N3-C4 176°; C2-N3-C4-C5 66°; O1-C2-O13-C14 -1°; C2-O13-C14-C15 172°; O13-C14-C15-N16 108°; N3 on C4 equatorial; C8 on C7 equatorial; N10 on C11 axial | 10.9 |

OCCCOCF:

| conformer | shape | relative energy (kJ/mol) |
| --- | --- | --- |
| 1 | H8-O1-C2-C3 50°; O1-C2-C3-C4 -75°; C2-C3-C4-O5 61°; C3-C4-O5-C6 176°; C4-O5-C6-F7 70°; hydrogen bond O1-H···O5 2.06 Å | 0.0 |
| 2 | H8-O1-C2-C3 177°; O1-C2-C3-C4 -63°; C2-C3-C4-O5 -63°; C3-C4-O5-C6 171°; C4-O5-C6-F7 70° | 2.2 |
| 3 | H8-O1-C2-C3 -82°; O1-C2-C3-C4 55°; C2-C3-C4-O5 53°; C3-C4-O5-C6 -180°; C4-O5-C6-F7 -70° | 5.2 |
| 4 | H8-O1-C2-C3 -46°; O1-C2-C3-C4 72°; C2-C3-C4-O5 -61°; C3-C4-O5-C6 -102°; C4-O5-C6-F7 69°; hydrogen bond O1-H···O5 2.07 Å | 5.5 |
| 5 | H8-O1-C2-C3 173°; O1-C2-C3-C4 175°; C2-C3-C4-O5 63°; C3-C4-O5-C6 175°; C4-O5-C6-F7 70° | 6.3 |

COC(=O)CC(=O)/C=C/CC(C)C:

| conformer | shape | relative energy (kJ/mol) |
| --- | --- | --- |
| 1 | C1-O2-C3-O4 -1°; O2-C3-C5-C6 -54°; C3-C5-C6-O7 120°; C5-C6-C8-C9 -7°; C8-C9-C10-C11 -120° | 0.0 |
| 2 | C1-O2-C3-O4 -5°; O2-C3-C5-C6 -82°; C3-C5-C6-O7 -1°; C5-C6-C8-C9 0°; C8-C9-C10-C11 -110° | 5.8 |
| 3 | C1-O2-C3-O4 5°; O2-C3-C5-C6 82°; C3-C5-C6-O7 2°; C5-C6-C8-C9 -1°; C8-C9-C10-C11 -115° | 5.9 |
| 4 | C1-O2-C3-O4 1°; O2-C3-C5-C6 57°; C3-C5-C6-O7 -118°; C5-C6-C8-C9 7°; C8-C9-C10-C11 12° | 6.1 |
| 5 | C1-O2-C3-O4 0°; O2-C3-C5-C6 -171°; C3-C5-C6-O7 115°; C5-C6-C8-C9 -174°; C8-C9-C10-C11 119° | 6.3 |

CNc1ncn(C=O)c1[C@@H](CO)C[C@@]1(N)CCCSC1:

| conformer | shape | relative energy (kJ/mol) |
| --- | --- | --- |
| 1 | C1-N2-C3-N4 17°; C5-N6-C7-O8 7°; N6-C9-C10-C11 -69°; C9-C10-C11-O12 87°; C10-C11-O12-H30 76°; C13 on C14 equatorial; N15 on C14 axial; hydrogen bond O12-H···N15 1.90 Å | 0.0 |
| 2 | C1-N2-C3-N4 18°; C5-N6-C7-O8 -175°; N6-C9-C10-C11 -72°; C9-C10-C11-O12 -166°; C10-C11-O12-H30 -85°; C13 on C14 equatorial; N15 on C14 axial | 2.7 |
| 3 | C1-N2-C3-N4 129°; C5-N6-C7-O8 14°; N6-C9-C10-C11 -13°; C9-C10-C11-O12 60°; C10-C11-O12-H30 68°; C13 on C14 equatorial; N15 on C14 axial; hydrogen bond O12-H···N15 1.80 Å | 5.5 |
| 4 | C1-N2-C3-N4 9°; C5-N6-C7-O8 3°; N6-C9-C10-C11 -72°; C9-C10-C11-O12 -55°; C10-C11-O12-H30 -180°; C13 on C14 equatorial; N15 on C14 axial | 11.1 |
| 5 | C1-N2-C3-N4 23°; C5-N6-C7-O8 -8°; N6-C9-C10-C11 161°; C9-C10-C11-O12 67°; C10-C11-O12-H30 66°; hydrogen bond N2-H···O12 1.88 Å; hydrogen bond O12-H···N15 1.80 Å | 11.2 |

CNc1ncn(C=O)c1[C@@H](CO)C[C@]1(N)CCCSC1:

| conformer | shape | relative energy (kJ/mol) |
| --- | --- | --- |
| 1 | C1-N2-C3-N4 46°; C5-N6-C7-O8 173°; N6-C9-C10-C11 -48°; C9-C10-C11-O12 114°; C10-C11-O12-H30 -69°; C13 on C14 equatorial; N15 on C14 axial; hydrogen bond O12-H···O8 1.90 Å | 0.0 |
| 2 | C1-N2-C3-N4 -71°; C5-N6-C7-O8 0°; N6-C9-C10-C11 157°; C9-C10-C11-O12 76°; C10-C11-O12-H30 -70°; C13 on C14 equatorial; N15 on C14 axial | 6.9 |
| 3 | C1-N2-C3-N4 -15°; C5-N6-C7-O8 -176°; N6-C9-C10-C11 117°; C9-C10-C11-O12 71°; C10-C11-O12-H30 78°; hydrogen bond N2-H···O12 2.05 Å | 24.7 |
| 4 | C1-N2-C3-N4 24°; C5-N6-C7-O8 -179°; N6-C9-C10-C11 155°; C9-C10-C11-O12 78°; C10-C11-O12-H30 174°; hydrogen bond N2-H···O12 1.97 Å | 26.6 |
| 5 | C1-N2-C3-N4 -18°; C5-N6-C7-O8 -2°; N6-C9-C10-C11 116°; C9-C10-C11-O12 73°; C10-C11-O12-H30 -178°; hydrogen bond N2-H···O12 2.06 Å | 26.9 |

Cc1ccc(COC(=O)/C=C/[Si](C)(C)C)cc1:

| conformer | shape | relative energy (kJ/mol) |
| --- | --- | --- |
| 1 | C4-C5-C6-O7 82°; C5-C6-O7-C8 86°; C6-O7-C8-O9 2°; O7-C8-C10-C11 -178°; C10-C11-Si12-C13 3° | 0.0 |
| 2 | C4-C5-C6-O7 90°; C5-C6-O7-C8 -89°; C6-O7-C8-O9 -1°; O7-C8-C10-C11 178°; C10-C11-Si12-C13 -123° | 0.0 |
| 3 | C4-C5-C6-O7 -92°; C5-C6-O7-C8 88°; C6-O7-C8-O9 2°; O7-C8-C10-C11 -177°; C10-C11-Si12-C13 -113° | 0.2 |
| 4 | C4-C5-C6-O7 91°; C5-C6-O7-C8 -174°; C6-O7-C8-O9 -1°; O7-C8-C10-C11 -176°; C10-C11-Si12-C13 125° | 2.6 |